Conformers (computed, gas phase, atoms numbered as in the SMILES, hydrogens last, ±0.4 kJ/mol):

C/N=C(\CC1CCC1)C1CC1:

conformer: shape | relative energy (kJ/mol)
- 1: N2-C3-C4-C5 -84°; C3-C4-C5-C6 -171°; N2-C3-C9-C10 -22° | 0.0
- 2: N2-C3-C4-C5 -92°; C3-C4-C5-C6 -174°; N2-C3-C9-C10 44° | 0.2
- 3: N2-C3-C4-C5 -94°; C3-C4-C5-C6 -69°; N2-C3-C9-C10 -21° | 0.3
- 4: N2-C3-C4-C5 -96°; C3-C4-C5-C6 51°; N2-C3-C9-C10 -30° | 1.4
- 5: N2-C3-C4-C5 114°; C3-C4-C5-C6 -68°; N2-C3-C9-C10 18° | 2.3

CSc1cccc(C(=O)CC(C)C)c1:

- 1: C1-S2-C3-C4 180°; C6-C7-C8-O9 -175°; C7-C8-C10-C11 173°; C8-C10-C11-C12 -70° | 0.0
- 2: C1-S2-C3-C4 1°; C6-C7-C8-O9 -2°; C7-C8-C10-C11 -174°; C8-C10-C11-C12 70° | 2.6
- 3: C1-S2-C3-C4 116°; C6-C7-C8-O9 4°; C7-C8-C10-C11 172°; C8-C10-C11-C12 168° | 6.8

OC(O)(CF)COc1ccccc1:

- 1: H14-O1-C2-O3 -73°; O1-C2-O3-H15 82°; O1-C2-C4-F5 -172°; O1-C2-C6-O7 -63°; C2-C6-O7-C8 -179° | 0.0
- 2: H14-O1-C2-O3 32°; O1-C2-O3-H15 81°; O1-C2-C4-F5 -174°; O1-C2-C6-O7 -75°; C2-C6-O7-C8 -179° | 0.4
- 3: H14-O1-C2-O3 -70°; O1-C2-O3-H15 -50°; O1-C2-C4-F5 -48°; O1-C2-C6-O7 -175°; C2-C6-O7-C8 -178° | 2.2
- 4: H14-O1-C2-O3 -155°; O1-C2-O3-H15 46°; O1-C2-C4-F5 -178°; O1-C2-C6-O7 52°; C2-C6-O7-C8 -180° | 2.9
- 5: H14-O1-C2-O3 -77°; O1-C2-O3-H15 -45°; O1-C2-C4-F5 -178°; O1-C2-C6-O7 -45°; C2-C6-O7-C8 -108° | 3.6

CC[C@H]1CCC[C@@H](N[N+](=O)[O-])C1:

- 1: C1-C2-C3-C4 173°; C6-C7-N8-N9 -173°; C7-N8-N9-O10 29°; C2 on C3 equatorial; N8 on C7 equatorial | 0.0
- 2: C1-C2-C3-C4 64°; C6-C7-N8-N9 -87°; C7-N8-N9-O10 23°; C2 on C3 equatorial; N8 on C7 equatorial | 2.4
- 3: C1-C2-C3-C4 174°; C6-C7-N8-N9 -150°; C7-N8-N9-O10 159°; C2 on C3 equatorial; N8 on C7 equatorial | 2.4
- 4: C1-C2-C3-C4 63°; C6-C7-N8-N9 -151°; C7-N8-N9-O10 159°; C2 on C3 equatorial; N8 on C7 equatorial | 2.5
- 5: C1-C2-C3-C4 -63°; C6-C7-N8-N9 -173°; C7-N8-N9-O10 -154°; C2 on C3 equatorial; N8 on C7 equatorial | 3.4

CC(=O)Nc1cccc(Cn2cc(CO)nc2C(F)F)c1Cl:

- 1: C1-C2-N4-C5 177°; C2-N4-C5-C6 3°; C8-C9-C10-N11 110°; C9-C10-N11-C12 -34°; C12-C13-C14-O15 122° | 0.0
- 2: C1-C2-N4-C5 -177°; C2-N4-C5-C6 0°; C8-C9-C10-N11 109°; C9-C10-N11-C12 -36°; C12-C13-C14-O15 -125° | 0.1
- 3: C1-C2-N4-C5 178°; C2-N4-C5-C6 1°; C8-C9-C10-N11 -5°; C9-C10-N11-C12 -81°; C12-C13-C14-O15 -124° | 0.1
- 4: C1-C2-N4-C5 -177°; C2-N4-C5-C6 -2°; C8-C9-C10-N11 -4°; C9-C10-N11-C12 -81°; C12-C13-C14-O15 -126° | 0.2
- 5: C1-C2-N4-C5 177°; C2-N4-C5-C6 3°; C8-C9-C10-N11 80°; C9-C10-N11-C12 61°; C12-C13-C14-O15 120° | 2.1

Cc1c(C(=O)O)ccc2cnc(Cc3nn[nH]n3)cc12:

- 1: C2-C3-C4-O5 29°; C3-C4-O6-H24 -178°; N11-C12-C13-C14 -115°; C12-C13-C14-N15 -73° | 0.0
- 2: C2-C3-C4-O5 27°; C3-C4-O6-H24 -178°; N11-C12-C13-C14 -82°; C12-C13-C14-N15 -62° | 0.7
- 3: C2-C3-C4-O5 -27°; C3-C4-O6-H24 178°; N11-C12-C13-C14 -72°; C12-C13-C14-N15 -66° | 0.7
- 4: C2-C3-C4-O5 -29°; C3-C4-O6-H24 178°; N11-C12-C13-C14 -99°; C12-C13-C14-N15 -73° | 0.9
- 5: C2-C3-C4-O5 27°; C3-C4-O6-H24 -178°; N11-C12-C13-C14 64°; C12-C13-C14-N15 -135° | 1.9